Heats of reaction, computed (isolated molecules, 298.15 K, ±2 kJ/mol)

reaction: type; reaction enthalpy (kJ/mol); ΔG (kJ/mol)
- CSC(C)=C=O + ClCl (chlorine) → CSC(=C=O)CCl + Cl (hydrogen chloride): chlorination of a saturated carbon; -117.8; -115.4